Bond lengths and angles, computed (gas phase, atoms numbered as in the SMILES, hydrogens last):

Cc1ccc(Cc2ccc3c(c2)[C@@H]2[C@@H](Br)C[C@H]2S3)c(C#N)c1F

| bond | length (Å) |
| --- | --- |
| C1-C2 | 1.499 |
| C2:C3 | 1.391 |
| C3:C4 | 1.393 |
| C4:C5 | 1.389 |
| C5-C6 | 1.507 |
| C6-C7 | 1.513 |
| C7:C8 | 1.395 |
| C8:C9 | 1.392 |
| C9:C10 | 1.388 |
| C10:C11 | 1.411 |
| C11:C12 | 1.384 |
| C11-C13 | 1.491 |
| C13-C14 | 1.534 |
| C14-Br15 | 1.931 |
| C14-C16 | 1.562 |
| C16-C17 | 1.542 |
| C17-S18 | 1.814 |
| C5:C19 | 1.405 |
| C19-C20 | 1.431 |
| C20#N21 | 1.158 |
| C19:C22 | 1.390 |
| C22-F23 | 1.337 |
| C22:C2 | 1.387 |
| C12:C7 | 1.396 |
| C17-C13 | 1.515 |
| S18-C10 | 1.792 |

| angle | value (degrees) |
| --- | --- |
| C1-C2-C3 | 123.2 |
| C1-C2-C22 | 120.5 |
| C3-C2-C22 | 116.3 |
| C2-C3-C4 | 121.8 |
| C3-C4-C5 | 121.2 |
| C4-C5-C6 | 121.5 |
| C4-C5-C19 | 117.8 |
| C6-C5-C19 | 120.7 |
| C5-C6-C7 | 112.2 |
| C6-C7-C8 | 120.2 |
| C6-C7-C12 | 120.4 |
| C8-C7-C12 | 119.3 |
| C7-C8-C9 | 121.5 |
| C8-C9-C10 | 118.8 |

Cc1ccc(Cc2ccc3c(c2)[C@H]2[C@H](Br)C[C@H]2S3)c(C#N)c1F

| bond | length (Å) |
| --- | --- |
| C1-C2 | 1.499 |
| C2:C3 | 1.392 |
| C3:C4 | 1.392 |
| C4:C5 | 1.389 |
| C5-C6 | 1.508 |
| C6-C7 | 1.513 |
| C7:C8 | 1.393 |
| C8:C9 | 1.394 |
| C9:C10 | 1.387 |
| C10:C11 | 1.398 |
| C11:C12 | 1.385 |
| C11-C13 | 1.489 |
| C13-C14 | 1.547 |
| C14-Br15 | 1.933 |
| C14-C16 | 1.533 |
| C16-C17 | 1.545 |
| C17-S18 | 1.823 |
| C5:C19 | 1.404 |
| C19-C20 | 1.431 |
| C20#N21 | 1.158 |
| C19:C22 | 1.391 |
| C22-F23 | 1.337 |
| C22:C2 | 1.387 |
| C12:C7 | 1.398 |
| C17-C13 | 1.556 |
| S18-C10 | 1.763 |

| angle | value (degrees) |
| --- | --- |
| C1-C2-C3 | 123.1 |
| C1-C2-C22 | 120.5 |
| C3-C2-C22 | 116.3 |
| C2-C3-C4 | 121.8 |
| C3-C4-C5 | 121.2 |
| C4-C5-C6 | 121.4 |
| C4-C5-C19 | 117.8 |
| C6-C5-C19 | 120.8 |
| C5-C6-C7 | 111.4 |
| C6-C7-C8 | 121.1 |
| C6-C7-C12 | 119.8 |
| C8-C7-C12 | 119.0 |
| C7-C8-C9 | 121.3 |
| C8-C9-C10 | 118.9 |

Cc1ccc(Cc2ccnnc2/C=N/O)[nH]1

| bond | length (Å) |
| --- | --- |
| C1-C2 | 1.489 |
| C2:C3 | 1.374 |
| C3:C4 | 1.425 |
| C4:C5 | 1.373 |
| C5-C6 | 1.494 |
| C6-C7 | 1.509 |
| C7:C8 | 1.383 |
| C8:C9 | 1.387 |
| C9:N10 | 1.333 |
| N10:N11 | 1.322 |
| N11:C12 | 1.343 |
| C12-C13 | 1.470 |
| C13=N14 | 1.277 |
| N14-O15 | 1.396 |
| C5:N16 | 1.371 |
| N16:C2 | 1.371 |
| C12:C7 | 1.405 |

| angle | value (degrees) |
| --- | --- |
| C1-C2-C3 | 131.0 |
| C1-C2-N16 | 121.7 |
| C3-C2-N16 | 107.2 |
| C2-C3-C4 | 107.7 |
| C3-C4-C5 | 107.3 |
| C4-C5-C6 | 130.9 |
| C4-C5-N16 | 107.5 |
| C6-C5-N16 | 121.5 |
| C5-C6-C7 | 112.2 |
| C6-C7-C8 | 119.7 |
| C6-C7-C12 | 125.4 |
| C8-C7-C12 | 114.9 |
| C7-C8-C9 | 119.0 |
| C8-C9-N10 | 123.4 |

Cc1ccc(Cc2ccnnc2/C=N\O)[nH]1

| bond | length (Å) |
| --- | --- |
| C1-C2 | 1.489 |
| C2:C3 | 1.373 |
| C3:C4 | 1.426 |
| C4:C5 | 1.373 |
| C5-C6 | 1.492 |
| C6-C7 | 1.510 |
| C7:C8 | 1.384 |
| C8:C9 | 1.387 |
| C9:N10 | 1.334 |
| N10:N11 | 1.324 |
| N11:C12 | 1.339 |
| C12-C13 | 1.483 |
| C13=N14 | 1.276 |
| N14-O15 | 1.405 |
| C5:N16 | 1.372 |
| N16:C2 | 1.372 |
| C12:C7 | 1.400 |

| angle | value (degrees) |
| --- | --- |
| C1-C2-C3 | 131.1 |
| C1-C2-N16 | 121.7 |
| C3-C2-N16 | 107.2 |
| C2-C3-C4 | 107.7 |
| C3-C4-C5 | 107.4 |
| C4-C5-C6 | 131.3 |
| C4-C5-N16 | 107.4 |
| C6-C5-N16 | 121.2 |
| C5-C6-C7 | 111.8 |
| C6-C7-C8 | 120.6 |
| C6-C7-C12 | 124.2 |
| C8-C7-C12 | 115.2 |
| C7-C8-C9 | 118.4 |
| C8-C9-N10 | 123.6 |

Cc1ccc(Cl)c(C(=O)O/C(CO)=N/c2nnccc2F)c1

| bond | length (Å) |
| --- | --- |
| C1-C2 | 1.502 |
| C2:C3 | 1.395 |
| C3:C4 | 1.386 |
| C4:C5 | 1.390 |
| C5-Cl6 | 1.724 |
| C5:C7 | 1.398 |
| C7-C8 | 1.483 |
| C8=O9 | 1.199 |
| C8-O10 | 1.368 |
| O10-C11 | 1.380 |
| C11-C12 | 1.513 |
| C12-O13 | 1.409 |
| C11=N14 | 1.266 |
| N14-C15 | 1.390 |
| C15:N16 | 1.331 |
| N16:N17 | 1.333 |
| N17:C18 | 1.324 |
| C18:C19 | 1.398 |
| C19:C20 | 1.365 |
| C20-F21 | 1.324 |
| C7:C22 | 1.399 |
| C22:C2 | 1.389 |
| C20:C15 | 1.405 |

| angle | value (degrees) |
| --- | --- |
| C1-C2-C3 | 121.0 |
| C1-C2-C22 | 121.1 |
| C3-C2-C22 | 117.9 |
| C2-C3-C4 | 121.2 |
| C3-C4-C5 | 120.2 |
| C4-C5-Cl6 | 117.6 |
| C4-C5-C7 | 119.8 |
| Cl6-C5-C7 | 122.6 |
| C5-C7-C8 | 122.3 |
| C5-C7-C22 | 118.9 |
| C8-C7-C22 | 118.8 |
| C7-C8-O9 | 127.2 |
| C7-C8-O10 | 110.9 |
| O9-C8-O10 | 122.0 |

Cc1ccc(Cl)c(C(=O)O/C(CO)=N\c2nnccc2F)c1

| bond | length (Å) |
| --- | --- |
| C1-C2 | 1.502 |
| C2:C3 | 1.393 |
| C3:C4 | 1.390 |
| C4:C5 | 1.387 |
| C5-Cl6 | 1.726 |
| C5:C7 | 1.397 |
| C7-C8 | 1.480 |
| C8=O9 | 1.195 |
| C8-O10 | 1.383 |
| O10-C11 | 1.371 |
| C11-C12 | 1.495 |
| C12-O13 | 1.397 |
| C11=N14 | 1.262 |
| N14-C15 | 1.395 |
| C15:N16 | 1.327 |
| N16:N17 | 1.335 |
| N17:C18 | 1.325 |
| C18:C19 | 1.397 |
| C19:C20 | 1.365 |
| C20-F21 | 1.324 |
| C7:C22 | 1.395 |
| C22:C2 | 1.391 |
| C20:C15 | 1.401 |

| angle | value (degrees) |
| --- | --- |
| C1-C2-C3 | 121.5 |
| C1-C2-C22 | 120.5 |
| C3-C2-C22 | 118.1 |
| C2-C3-C4 | 121.4 |
| C3-C4-C5 | 119.9 |
| C4-C5-Cl6 | 118.5 |
| C4-C5-C7 | 119.8 |
| Cl6-C5-C7 | 121.6 |
| C5-C7-C8 | 122.2 |
| C5-C7-C22 | 119.5 |
| C8-C7-C22 | 118.2 |
| C7-C8-O9 | 127.3 |
| C7-C8-O10 | 110.2 |
| O9-C8-O10 | 122.5 |